Isomers (calculated, isolated molecules, 298.15 K, ±0.2 kcal/mol)

C15H23F3:

isomer: relative enthalpy (kcal/mol)
- FC(F)(F)[C@@H]1C[C@@H]2CC[C@@H]3CCCCC[C@H]3[C@H]2C1: 6.2
- FC(F)(F)[C@@H]1C[C@@H]2CC[C@@H]3CCCCC[C@@H]3[C@@H]2C1: 2.5
- FC(F)(F)[C@@H]1C[C@@H]2CC[C@@H]3CCCCC[C@H]3[C@@H]2C1: 0.0
- FC(F)(F)[C@@H]1C[C@@H]2CC[C@H]3CCCCC[C@H]3[C@@H]2C1: 1.2

C19H32N2O2S:

- N#C[C@@H](O[C@@H]1CC[C@@H](CCO)CCS1)[C@]12CCCC[C@H]1CNCC2: 3.0
- N#C[C@@H](O[C@@H]1CC[C@H](CCO)CCS1)[C@]12CCCC[C@H]1CNCC2: 2.1
- N#C[C@@H](O[C@@H]1CC[C@H](CCO)CCS1)[C@@]12CCCC[C@@H]1CNCC2: 0.0
- N#C[C@@H](O[C@@H]1CC[C@@H](CCO)CCS1)[C@@]12CCCC[C@H]1CNCC2: 8.6

C10H8ClFO2:

- O=C1OC[C@@H](F)[C@@H]1c1ccc(Cl)cc1: 0.0
- O=C1OC[C@@H](F)[C@H]1c1ccc(Cl)cc1: 0.2

C7H5BrN4O2:

- C#Cc1nc(/C=N/O)c(NO)nc1Br: 0.0
- C#Cc1nc(/C=N\O)c(NO)nc1Br: 4.6

C7H9NO2:

- C#CC/C(=N\C)C(=O)OC: 0.6
- C#CC/C(=N/C)C(=O)OC: 0.0

C7H10O4:

- CO[C@@H](O)/C=C\C(=O)[C@@H]1CO1: 0.6
- CO[C@@H](O)/C=C/C(=O)[C@H]1CO1: 0.0
- CO[C@@H](O)/C=C\C(=O)[C@H]1CO1: 0.8
- CO[C@@H](O)/C=C/C(=O)[C@@H]1CO1: 0.0

C11H12N6O2:

- CO/C(=C/[C@@H]1CCOc2cnnnc21)n1ccnn1: 0.0
- CO/C(=C\[C@@H]1CCOc2cnnnc21)n1ccnn1: 2.0

C6H7F2NO3:

- NC(=O)COC(=O)/C=C\C(F)F: 1.5
- NC(=O)COC(=O)/C=C/C(F)F: 0.0